Proton affinities of CN1CCOC([N+](=O)[O-])C1, computed (isolated molecules, 298.15 K, machine-learned potential, ±0.02 eV)

| ion formed | atom | proton affinity (eV) |
| --- | --- | --- |
| C[NH+]1CCOC([N+](=O)[O-])C1 | N | 9.482 |
| CN1CC[OH+]C([N+](=O)[O-])C1 | O | 8.003 |